Geometry, calculated (isolated molecules, Å, at the energy minimum)

**COC(=O)C1CCN(Cl)CC1, C7H12ClNO2**

23
COC(=O)C1CCN(Cl)CC1 C7H12ClNO2
O 2.2997 -1.0257 -0.3275
H -2.2718 1.3358 0.1879
C -0.6230 0.1922 0.9951
H -2.2408 -1.4698 -2.1058
H -2.6955 0.3336 1.5869
H 0.1177 1.1534 -0.7657
H 4.1635 0.7316 0.1634
H -0.1834 -1.8817 -0.8031
N -2.5281 -0.7356 -0.1852
H 0.1782 -0.8711 -2.1914
C -0.3480 -0.8959 -1.2377
O 2.1733 0.9588 0.7120
H 3.6922 -0.0983 1.6543
C -2.0994 0.3673 0.6777
H 3.8123 1.6838 1.6330
H -0.4815 -0.7473 1.5334
H -0.2929 1.0052 1.6401
Cl -4.2369 -0.5433 -0.4870
C 1.6591 -0.0608 0.0029
C 3.5535 0.8011 1.0603
C 0.1984 0.1675 -0.2970
H -2.0124 0.2817 -1.9715
C -1.8344 -0.6826 -1.4752

Rotational constants (GHz): 3.067, 0.409, 0.375

**COC(=O)C1CCN(SC)CC1, C8H15NO2S**

27
COC(=O)C1CCN(SC)CC1 C8H15NO2S
H -2.9464 -3.1202 2.4432
H -3.6968 -1.5279 2.6228
C -1.7743 -1.3597 0.8623
O -1.6652 -1.5050 2.1954
C -0.5535 -0.6861 0.2866
H 3.5044 0.7702 -2.1672
C -0.6065 -0.6436 -1.2330
C 0.6086 0.0826 -1.7882
H 1.7203 0.8883 0.5498
C 0.8081 1.4152 0.2283
H 0.3147 -1.2699 0.6110
S 1.7674 2.4667 -2.0165
H -0.6505 -1.6532 -1.6413
C -0.4025 0.7319 0.8443
O -2.7383 -1.7207 0.2370
N 0.6969 1.4282 -1.2268
H 0.8800 2.4467 0.5675
C -2.8016 -2.1113 2.8199
H 4.1014 2.4335 -2.2329
H 0.5377 0.1776 -2.8698
H 1.5165 -0.4975 -1.5591
H -2.5783 -2.1263 3.8802
H -1.5140 -0.1268 -1.5459
H 3.6579 1.7331 -0.6710
C 3.4082 1.7611 -1.7292
H -0.2966 0.7032 1.9283
H -1.2976 1.3100 0.6041

Rotational constants (GHz): 2.499, 0.341, 0.322

**COC(=O)N1CCC(Br)CC1, C7H12BrNO2**

23
COC(=O)N1CCC(Br)CC1 C7H12BrNO2
C -1.2438 -0.0998 -1.7166
N -0.4050 -0.3727 0.5599
H -0.1019 2.8755 -0.3585
C -0.0911 1.7978 -0.5171
H -1.2811 1.3794 1.2288
C -1.1107 1.4089 -1.5770
H 3.1620 -1.9011 0.8605
C -0.3313 1.0610 0.7953
H -0.3130 -0.4726 -2.1546
H 3.4206 -0.9330 2.3387
H -2.0569 -0.3468 -2.3979
O 1.6297 -0.6400 1.4739
H 0.4575 1.2689 1.5081
Br -2.8622 2.1881 -1.1220
C 2.7097 -1.5263 1.7745
O 0.6821 -2.3717 0.3810
H 0.8976 1.5228 -0.8972
H -0.8785 1.8721 -2.5308
C 0.6371 -1.2210 0.7628
H -1.4167 -1.8574 -0.4654
H -2.4126 -0.4877 0.0548
C -1.4491 -0.7775 -0.3675
H 2.3576 -2.3669 2.3663

Rotational constants (GHz): 2.355, 0.362, 0.339